**Tautomers, calculated (isolated molecules, 298.15 K, ±0.3 to 0.7 kcal/mol)**

tautomer A: tautomer B | ΔH (A to B) (kcal/mol) | ΔG (A to B) (kcal/mol)
- CC(=O)Nc1ncc(C(=O)OC=O)nc1N: CC(=O)N=c1[nH]cc(C(=O)OC=O)[nH]c1=N | 11.5 | 11.7
- CC(=O)Nc1ncc(C(=O)OC=O)nc1N: C=C(O)Nc1ncc(C(=O)OC=O)nc1N | 20.9 | 21.6
- CC(=O)Nc1ncc(C(=O)OC=O)nc1N: CC(O)=Nc1ncc(C(=O)OC=O)[nH]c1=N | 21.5 | 21.5
- CC(=O)Nc1ncc(C(=O)OC=O)nc1N: C=C(O)N=C1N=CC(C(=O)OC=O)N=C1N | 42.9 | 43.6
- O=NCCCF: ON=CCCF | -15.1 | -14.9
- Oc1cncc(S)c1: O=C1C=NCC(=S)C1 | 22.6 | 22.5
- Oc1cncc(S)c1: O=C1C=NC=C(S)C1 | 19.5 | 19.0
- Oc1cncc(S)c1: O=C1CN=CC(=S)C1 | 20.9 | 20.7
- Oc1cncc(S)c1: O=C1C=NCC(S)=C1 | 15.4 | 15.0
- NC(=O)c1ncc[nH]1: NC(O)=C1N=CC=N1 | 19.6 | 19.9
- NC(=O)c1ncc[nH]1: N=C(O)c1ncc[nH]1 | 12.3 | 12.9
- NC(=O)c1ncc[nH]1: NC(=O)C1N=CC=N1 | 26.3 | 26.2
- NC(=O)c1ncc[nH]1: N=C(O)C1N=CC=N1 | 38.4 | 38.5